**Torsional profiles, computed (gas phase, the rest relaxed at each angle, atoms numbered as in the SMILES, hydrogens last, ±0.1 kcal/mol)**

CS[C@@H]1C=C(F)C1

C1-S2-C3-C4 angle (degrees): torsional energy (kcal/mol)
- -120: 2.4
- -60: 0.5
- 0: 2.7
- 60: 0.4
- 120: 4.5
- 180: 0.0

C=C(C)CB(C)C

C1-C2-C4-B5 angle (degrees): torsional energy (kcal/mol)
- -120: 0.3
- -60: 1.1
- 0: 1.8
- 60: 1.1
- 120: 0.3
- 180: 5.0